A relaxed molecule: calculated positions (Å); atoms in the order of the SMILES, hydrogens last

COC(=O)/C=C/C(C)(C)C

C5=C6 E: C3 and C7 on opposite sides

C1: at (3.092, 3.293, 0.112)
O2: at (1.969, 2.551, -0.369)
C3: at (1.669, 1.462, 0.364)
O4: at (2.291, 1.134, 1.345)
C5: at (0.501, 0.757, -0.202)
C6: at (0.041, -0.350, 0.384)
C7: at (-1.127, -1.186, -0.055)
C8: at (-0.619, -2.606, -0.323)
C9: at (-2.138, -1.227, 1.096)
C10: at (-1.801, -0.638, -1.306)
H11: at (3.984, 2.672, 0.109)
H12: at (3.203, 4.129, -0.569)
H13: at (2.909, 3.642, 1.124)
H14: at (0.058, 1.180, -1.092)
H15: at (0.561, -0.689, 1.276)
H16: at (-1.453, -3.257, -0.590)
H17: at (0.100, -2.613, -1.143)
H18: at (-0.133, -3.020, 0.561)
H19: at (-2.978, -1.870, 0.834)
H20: at (-2.521, -0.229, 1.312)
H21: at (-1.679, -1.619, 2.004)
H22: at (-1.108, -0.609, -2.148)
H23: at (-2.639, -1.277, -1.583)
H24: at (-2.184, 0.369, -1.141)